Reaction thermochemistry (calculated, gas phase, 298.15 K, from a machine-learned potential, ±0.6 kcal/mol)

reaction: type | reaction enthalpy (kcal/mol)
- OCC1C=CC(F)C=C1 + hydrogen, [H][H] → OCC1C=CC(F)CC1: hydrogenation of the C=C bond | -28.1
- OCC1C=CC(F)C=C1 → O=CC1C=CC(F)C=C1 + hydrogen, [H][H]: loss of hydrogen from the alcohol | 18.7
- OCC1C=CC(F)C=C1 + hydrogen bromide, Br → OCC1C=CC(F)C(Br)C1: addition of hydrogen bromide to the C=C bond | -15.8
- OCC1C=CC(F)C=C1 → C=C1C=CC(F)C=C1 + water, O: loss of water | -0.1
- [SiH3]C1C=CCC=C1 + water, O → OC1CCC=CC1[SiH3]: addition of water to the C=C bond | -8.3
- [SiH3]C1C=CCC=C1 + hydrogen bromide, Br → [SiH3]C1C=CCC(Br)C1: addition of hydrogen bromide to the C=C bond | -15.2
- [SiH3]C1C=CCC=C1 + chlorine, ClCl → [SiH3]C1C=CC(Cl)C=C1 + hydrogen chloride, Cl: chlorination of a saturated carbon | -31.1
- [SiH3]C1C=CCC=C1 + hydrogen, [H][H] → [SiH3]C1C=CCCC1: hydrogenation of the C=C bond | -25.4
- C1=CC(C2CO2)C=CN1 + bromine, BrBr → BrC1NC=CC(C2CO2)C1Br: addition of bromine to the C=C bond | -26.5
- C1=CC(C2CO2)C=CN1 + hydrogen chloride, Cl → ClC1CC(C2CO2)C=CN1: addition of hydrogen chloride to the C=C bond | -13.5
- C1=CC(C2CO2)C=CN1 + water, O → OC1CC(C2CO2)C=CN1: addition of water to the C=C bond | -9.7
- C1=CC(C2CO2)C=CN1 + chlorine, ClCl → ClC1(C2CO2)C=CNC=C1 + hydrogen chloride, Cl: chlorination of a saturated carbon | -35.0
- C1=CNC=CC1 + hydrogen chloride, Cl → ClC1CCC=CN1: addition of hydrogen chloride to the C=C bond | -14.6
- C1=CNC=CC1 + hydrogen, [H][H] → C1=CNCCC1: hydrogenation of the C=C bond | -23.2
- C1=CNC=CC1 + hydrogen chloride, Cl → ClC1CC=CNC1: addition of hydrogen chloride to the C=C bond | -10.6
- C1=CNC=CC1 + water, O → OC1CC=CNC1: addition of water to the C=C bond | -6.8
- C=C(C)C1C=CNC=C1 + 1,3-butadiene, C=CC=C → CC1(C2C=CNC=C2)CC=CCC1: Diels-Alder reaction with 1,3-butadiene | -38.1
- C=C(C)C1C=CNC=C1 + hydrogen bromide, Br → CC(C)(Br)C1C=CNC=C1: addition of hydrogen bromide to the C=C bond | -20.2
- C=C(C)C1C=CNC=C1 + chlorine, ClCl → C=C(CCl)C1C=CNC=C1 + hydrogen chloride, Cl: chlorination of a saturated carbon | -27.3
- C=C(C)C1C=CNC=C1 + hydrogen chloride, Cl → C=C(C)C1C=CNCC1Cl: addition of hydrogen chloride to the C=C bond | -9.0